Bond dissociation enthalpies, computed (gas phase, 298.15 K, some bonds left out, ±0.5 kcal/mol):

**O=C(OCBr)C(O)S**

{"bond": "C-S", "radicals_formed": "O=C([CH]O)OCBr + [SH]", "bond_dissociation_enthalpy_kcal_per_mol": 58.0}
{"bond": "C-Br", "radicals_formed": "[CH2]OC(=O)C(O)S + [Br]", "bond_dissociation_enthalpy_kcal_per_mol": 67.6}
{"bond": "C-O", "radicals_formed": "O=C([CH]S)OCBr + [OH]", "bond_dissociation_enthalpy_kcal_per_mol": 78.9}
{"bond": "C-H", "radicals_formed": "O=C(OCBr)[C](O)S + [H]", "bond_dissociation_enthalpy_kcal_per_mol": 83.1}
{"bond": "C-C", "radicals_formed": "O=[C]OCBr + O[CH]S", "bond_dissociation_enthalpy_kcal_per_mol": 85.5}
{"bond": "S-H", "radicals_formed": "O=C(OCBr)C(O)[S] + [H]", "bond_dissociation_enthalpy_kcal_per_mol": 88.4}
{"bond": "C-O", "radicals_formed": "O=[C]C(O)S + [O]CBr", "bond_dissociation_enthalpy_kcal_per_mol": 96.7}
{"bond": "C-H", "radicals_formed": "O=C(O[CH]Br)C(O)S + [H]", "bond_dissociation_enthalpy_kcal_per_mol": 99.8}
{"bond": "O-H", "radicals_formed": "[O]C(S)C(=O)OCBr + [H]", "bond_dissociation_enthalpy_kcal_per_mol": 106.5}

**O=C(OCCO)C(O)O**

{"bond": "C-H", "radicals_formed": "O=C(OCCO)[C](O)O + [H]", "bond_dissociation_enthalpy_kcal_per_mol": 83.7}
{"bond": "C-O", "radicals_formed": "O=C([CH]O)OCCO + [OH]", "bond_dissociation_enthalpy_kcal_per_mol": 84.6}
{"bond": "C-C", "radicals_formed": "[CH2]OC(=O)C(O)O + [CH2]O", "bond_dissociation_enthalpy_kcal_per_mol": 88.0}
{"bond": "C-C", "radicals_formed": "O=[C]OCCO + O[CH]O", "bond_dissociation_enthalpy_kcal_per_mol": 90.8}
{"bond": "C-H", "radicals_formed": "O=C(OC[CH]O)C(O)O + [H]", "bond_dissociation_enthalpy_kcal_per_mol": 91.7}
{"bond": "C-O", "radicals_formed": "[CH2]COC(=O)C(O)O + [OH]", "bond_dissociation_enthalpy_kcal_per_mol": 95.6}
{"bond": "C-H", "radicals_formed": "O=C(O[CH]CO)C(O)O + [H]", "bond_dissociation_enthalpy_kcal_per_mol": 99.8}
{"bond": "C-O", "radicals_formed": "O=[C]C(O)O + [O]CCO", "bond_dissociation_enthalpy_kcal_per_mol": 101.4}
{"bond": "O-H", "radicals_formed": "[O]C(O)C(=O)OCCO + [H]", "bond_dissociation_enthalpy_kcal_per_mol": 107.2}
{"bond": "O-H", "radicals_formed": "[O]CCOC(=O)C(O)O + [H]", "bond_dissociation_enthalpy_kcal_per_mol": 107.2}

**O=C(OCCl)C(O)O**

{"bond": "C-Cl", "radicals_formed": "[CH2]OC(=O)C(O)O + [Cl]", "bond_dissociation_enthalpy_kcal_per_mol": 81.5}
{"bond": "C-H", "radicals_formed": "O=C(OCCl)[C](O)O + [H]", "bond_dissociation_enthalpy_kcal_per_mol": 82.2}
{"bond": "C-O", "radicals_formed": "O=C([CH]O)OCCl + [OH]", "bond_dissociation_enthalpy_kcal_per_mol": 83.1}
{"bond": "C-C", "radicals_formed": "O=[C]OCCl + O[CH]O", "bond_dissociation_enthalpy_kcal_per_mol": 89.9}
{"bond": "C-O", "radicals_formed": "O=[C]C(O)O + [O]CCl", "bond_dissociation_enthalpy_kcal_per_mol": 96.3}
{"bond": "C-H", "radicals_formed": "O=C(O[CH]Cl)C(O)O + [H]", "bond_dissociation_enthalpy_kcal_per_mol": 99.0}
{"bond": "O-H", "radicals_formed": "[O]C(O)C(=O)OCCl + [H]", "bond_dissociation_enthalpy_kcal_per_mol": 106.7}